# Calculated bond lengths and angles of C#C[C@@H](/C=C\CO)OC=C (isolated molecules, atoms numbered as in the SMILES, hydrogens last)

| bond | length (Å) |
| --- | --- |
| C1#C2 | 1.206 |
| C2-C3 | 1.473 |
| C3-C4 | 1.509 |
| C4=C5 | 1.332 |
| C5-C6 | 1.499 |
| C6-O7 | 1.413 |
| C3-O8 | 1.423 |
| O8-C9 | 1.359 |
| C9=C10 | 1.332 |
| C1-H11 | 1.062 |
| C3-H12 | 1.090 |
| C4-H13 | 1.082 |
| C5-H14 | 1.085 |
| C6-H15 | 1.091 |
| C6-H16 | 1.095 |
| O7-H17 | 0.961 |
| C9-H18 | 1.080 |
| C10-H19 | 1.078 |
| C10-H20 | 1.078 |

| angle | value (degrees) |
| --- | --- |
| C1-C2-C3 | 177.8 |
| C2-C3-C4 | 111.4 |
| C2-C3-O8 | 111.1 |
| C4-C3-O8 | 105.5 |
| C3-C4-C5 | 127.4 |
| C4-C5-C6 | 129.0 |
| C5-C6-O7 | 115.5 |
| C3-O8-C9 | 116.4 |
| O8-C9-C10 | 128.1 |